**Geometry, computed (isolated molecules, Å, at the energy minimum)**

44
C15H20F3N3O3
N -1.6443 0.2213 -0.8040
H 2.5731 2.1441 -5.3806
C 1.0756 0.6370 2.3616
C -3.0185 -1.4362 2.4874
F -2.5120 -1.4434 3.7326
H -1.3469 0.5245 -1.7232
H -2.5158 -1.5594 0.4846
H 0.8170 -1.4709 2.1391
H 0.5160 -0.8206 -1.7104
C -1.9621 -1.6264 1.4222
C -1.3556 -3.0254 1.5496
C 1.3329 2.7659 -1.1745
F -3.9490 -2.3979 2.4438
C 2.4426 2.6755 -4.4536
H -2.1849 0.9738 -0.3930
H -1.3445 -2.4905 -1.1616
C 0.3231 -1.1889 -0.7009
H -0.1591 -0.7581 3.4179
C -0.9675 -0.4539 1.4353
H 1.3009 -1.2791 -0.2242
O 0.9302 1.5022 -1.0628
N 1.8738 2.0621 -3.4342
C -0.2710 -3.3645 0.5146
H 3.2896 4.7306 -4.7797
H -0.3515 -4.4281 0.2879
H 0.2325 -3.1321 -1.5453
H 2.4779 5.0130 -2.1662
C 2.4192 4.1841 -2.8468
F -3.6676 -0.2693 2.3464
C -0.4784 -0.0969 0.0135
H -2.1742 -3.7372 1.4491
H 0.7209 -3.2309 0.9510
O 1.2625 3.6272 -0.3447
H -0.1854 1.9743 0.5977
C 0.4118 1.1412 0.2051
C 2.8094 4.0108 -4.1430
H -1.5272 0.4315 1.7635
H -0.9561 -3.1591 2.5563
O 1.5088 0.9077 1.0328
N 1.8638 2.9991 -2.4497
H 0.5223 1.5031 2.7443
C 0.2078 -0.6072 2.4024
C -0.3210 -2.5714 -0.7905
H 1.9811 0.5181 2.9501

Structure: N[C@]12CCCC[C@@H](C(F)(F)F)[C@H]1CCO[C@H]2OC(=O)n1cccn1

44
C15H20F3N3O3
H -2.1647 -2.2240 -6.3449
C 0.9310 1.9892 0.8993
C 0.8061 0.5190 0.4639
C 1.7068 -1.7996 0.4260
C -0.6231 -1.5146 0.2660
H -2.5091 0.3640 0.1902
H -1.5565 -1.9961 0.5474
H -1.4021 1.0277 3.9878
H 0.8799 0.4997 -0.6287
H -0.3693 -0.8977 2.7427
N -1.3999 -1.8552 -3.2242
H -1.3801 0.8377 -0.8914
H 0.4007 -1.4269 -5.7538
N -1.5848 0.7689 0.0980
C 0.5935 1.5371 3.4285
H 2.8816 -0.0383 0.6995
H 2.4615 1.9448 2.4184
C -0.4065 -1.6388 -5.0739
C 1.4132 2.2346 2.3306
O -0.5451 -1.4944 -1.1828
H 1.8768 -0.4580 2.0817
F 3.0751 2.2929 -0.0929
H 2.3987 -2.5127 0.8654
H -2.0014 -0.4636 2.2961
F 1.3511 2.6773 -1.3245
H 0.5828 2.1916 4.3005
F 1.8792 4.0527 0.2403
C 1.8113 2.7501 -0.0670
O 0.4034 -2.3086 0.7335
C -2.3404 -2.1780 -4.1638
H 1.0981 0.6244 3.7518
C -0.8442 1.1733 3.0613
H 1.8436 -1.7972 -0.6576
H -3.3316 -2.4650 -3.8654
C 1.8994 -0.4089 0.9932
C -0.9626 -0.1200 2.2578
N -0.2040 -1.5201 -3.7766
H -0.0532 2.4426 0.7716
H 1.3795 3.3107 2.4965
H -1.3360 1.9917 2.5329
O -2.7062 -2.1476 -1.3858
C -1.7308 -2.0498 -5.3776
C -1.6321 -1.8582 -1.8422
C -0.5897 -0.0567 0.7722

Structure: N[C@]12CCCC[C@@H](C(F)(F)F)[C@H]1CCO[C@@H]2OC(=O)n1cccn1

30
C10H18ClN
C -0.7566 0.6996 1.5868
C -1.9213 -0.2697 1.7487
H -1.5723 -1.1970 2.2122
H 1.3045 1.4445 -2.3437
Cl -0.0895 -0.7784 -3.3891
H -2.6629 0.1506 2.4293
C -1.5172 -1.0889 -0.6016
C 2.4337 0.8425 -0.6056
H -1.1387 1.6573 1.2188
H -1.1262 -2.0598 -0.2800
H 1.1104 -1.4712 -1.5022
H 3.1642 1.6418 -0.7362
H -0.2792 0.8958 2.5511
H -3.3554 -1.3119 0.5099
H 2.9722 -0.0386 -0.2568
N 0.9676 -1.0398 1.0761
C -0.3680 -0.0950 -0.7541
H -3.0077 0.3300 -0.0014
H 1.4519 -0.8453 1.9452
C -2.5528 -0.5819 0.3971
C 0.6798 -0.5117 -1.7783
C 0.3086 0.1877 0.6072
H 0.9177 2.1831 0.1314
H -1.9819 -1.2543 -1.5722
C 1.3957 1.2468 0.4321
C 1.7652 0.5379 -1.9419
H 0.2861 -1.7569 1.2862
H 1.8694 1.4312 1.4011
H -0.7930 0.8569 -1.0961
H 2.4955 0.1946 -2.6740

Structure: N[C@]12CCCC[C@@H]1[C@@H](Cl)CCC2

28
C9H16ClNO
N 0.7052 0.1305 1.9914
H 0.8309 1.4619 -2.0384
H 0.9317 -0.7095 -3.1622
C 0.1078 -1.0861 -0.0209
H -0.4097 2.2268 0.8253
C -0.6811 1.2701 0.3680
H -3.2494 -1.0031 0.8029
H 1.8943 1.8736 0.1247
C -1.1984 -1.6072 0.5498
H -2.7813 1.4597 0.7762
C 1.7142 0.8468 -0.1914
H -1.0543 -1.7940 1.6138
H -2.5295 -0.4934 -0.7168
H -0.8296 1.4508 -0.6966
H 2.5262 1.0028 -2.1787
C 1.5805 0.7442 -1.7031
H 0.9210 -1.7895 0.2049
H 1.9305 -1.3788 -1.8604
H -1.8759 0.6366 2.0408
C -2.3368 -0.6126 0.3511
C -1.9831 0.7391 0.9606
H 0.8895 1.0332 2.4140
Cl 3.2156 -0.0386 0.2985
C 0.4843 0.2901 0.5601
C 1.1438 -0.6542 -2.0967
O -0.0543 -1.0086 -1.4322
H 1.5314 -0.4332 2.1502
H -1.4236 -2.5573 0.0651

Structure: N[C@]12CCCC[C@H]1OCC[C@@H]2Cl

28
C9H16ClNO
C -0.1769 -0.4591 2.4607
H 0.7904 1.8808 1.2798
Cl -2.6229 -1.4384 -1.3684
C 1.2572 0.0316 2.2937
H -0.7924 -0.5709 -3.4593
H 0.9608 1.2546 -3.2628
H -0.3188 -1.7969 -1.3931
H 1.4948 -0.2952 -2.5910
H -0.8204 0.3839 2.7126
C -0.5872 -0.1575 -0.0174
C -0.6904 -1.1055 1.1789
C -0.6445 -0.0035 -2.5405
O 1.0265 1.1927 -1.2470
H 1.4882 -0.5920 -0.3417
H 1.9179 -0.8273 2.1377
H -1.1815 1.7476 -0.4334
N -1.4180 1.0135 0.2221
H -1.3505 0.8272 -2.5462
H -1.7289 -1.4191 1.2937
H -2.3937 0.7780 0.0869
C 1.3790 0.9802 1.1050
C -0.9121 -0.8838 -1.3346
C 0.7796 0.5290 -2.4731
H -0.1086 -2.0073 0.9609
H -0.2367 -1.1759 3.2808
H 1.5983 0.5288 3.2019
C 0.8761 0.3037 -0.1515
H 2.4146 1.2809 0.9453

Structure: N[C@]12CCCC[C@@H]1OCC[C@@H]2Cl

23
C7H9F4NO2
C -0.0656 0.6124 0.5535
H 1.3940 2.4175 -1.4135
H 1.5380 0.7056 -1.8563
H -0.9768 2.3692 -1.4302
C 0.9635 1.4273 -1.2832
H -0.8041 1.3942 0.7157
F 0.3678 -0.6304 3.6223
N 0.4336 -1.2874 -0.9388
F -1.8249 -0.3652 1.8184
H -1.6290 -0.4118 -2.2458
C 0.8586 -1.4448 2.6982
O 1.1609 1.0970 0.1433
C -0.5080 1.4532 -1.7892
F 1.1788 -2.5936 3.2598
H -0.4394 1.5485 -2.8730
C -1.4223 0.2364 -1.3974
F 1.9634 -0.8872 2.2144
O -0.0398 -1.7150 1.7131
C -0.6066 -0.4743 -0.3459
H -2.3682 0.6029 -1.0011
H 0.1838 -2.2646 -0.8648
H 1.3159 -1.1654 -0.4563
C -0.6736 -0.6241 1.1565

Structure: N[C@]12CCCO[C@@H]1[C@]2(F)OC(F)(F)F